Calculated isomers (isolated molecules, 298.15 K)

C5H10N2O2 (±0.4 kcal/mol):

isomer,relative enthalpy (kcal/mol)
COC/C=N\C(=O)CN,53.2
CCC(=O)NCC(N)=O,0.0
CNC(=O)CNC(C)=O,5.1
CC(=O)CC(=O)NCN,15.4
NCNC(=O)C[C@H]1CO1,44.4
NC/C=N\C(=O)CCO,39.3

C7H14N2O (±0.2 kcal/mol):

isomer,relative enthalpy (kcal/mol)
C/N=C(/CN)CCC(C)=O,0.6
C/N=C(\CN)CCC(C)=O,0.0

C13H12BrN (±0.7 kcal/mol):

isomer,relative enthalpy (kcal/mol)
BrCNc1cccc(-c2ccccc2)c1,0.1
N#Cc1ccc([C@H]2C=CCC[C@@H]2Br)cc1,12.5
C#CCCC[C@H](Br)c1ccc(C#N)cc1,45.6
Nc1ccc([C@H](Br)c2ccccc2)cc1,0.0

C15H20 (±0.2 kcal/mol):

isomer,relative enthalpy (kcal/mol)
C=C[C@H](CC)C[C@H](C=C)c1ccccc1,1.1
C=C[C@H](CC)C[C@@H](C=C)c1ccccc1,0.0

C20H34N2O2 (±1 kcal/mol):

isomer,relative enthalpy (kcal/mol)
C[C@H]1N[C@H]1N[C@]12CCC[C@@H]1CC[C@@H](C(=O)[C@H]1CC[C@H](CCO)C1)C2,54.3
CC(=O)[C@H]1CCCCC[C@H]1NC[C@]1(/C=N/O)CC[C@H]2CCC[C@@H]2C1,67.4
CC(=O)N[C@H]1CCC[C@H]1C(=O)N[C@H]1CCC[C@@H]2CCCCCC[C@@H]21,0.0
CC[C@H]1[C@H](CC(=O)[C@H]2CCNC2)CC[C@H]2C[C@@H]3CCCO[C@@H]3N[C@H]21,34.5
C1CC[C@H]2OCC[C@H]3CCN[C@H](CO[C@]45CCCN[C@H]4C5)[C@@H]3[C@@H]2C1,79.5
CN[C@H]1CC[C@H]2C[C@H](OC(=O)[C@]34CCC[C@H]3CNCC4)C[C@@]2(C)C1,21.9

C12H18N2OS2 (±0.3 kcal/mol):

isomer,relative enthalpy (kcal/mol)
c1onnc1CS[C@H]1CC[C@@H]2CCCS[C@H]2C1,0.0
c1onnc1CS[C@H]1CC[C@H]2CCCS[C@H]2C1,8.8
c1onnc1CS[C@H]1CC[C@@H]2CCCS[C@@H]2C1,5.8
c1onnc1CS[C@H]1CC[C@H]2CCCS[C@@H]2C1,0.9

C4H8O2 (±0.16 kcal/mol):

isomer,relative enthalpy (kcal/mol)
C/C=C/OOC,0.0
C/C=C\OOC,0.1

C9H18N2O3 (±0.6 kcal/mol):

isomer,relative enthalpy (kcal/mol)
CC(=O)NCOC(=O)[C@H](N)C(C)(C)C,12.3
CC(=O)O[C@H](N)C(=O)NCC(C)(C)C,8.6
COC(=O)[C@H](N)C(=O)NCC(C)(C)C,15.6
CC(C)CNC(=O)[C@H](CCN)C(=O)O,7.5
CC(C)(C)CNC(=O)[C@H](O)CC(N)=O,0.0
CO[C@]1(NN)C[C@@H](C)C[C@@H](C(C)=O)O1,60.4
NCN1[C@H](CCO)C[C@@H]2CCO[C@@]21O,39.9
CO[C@](C=O)(CO)[C@H]1CC[C@@H](N)CN1,59.3
CC(=O)N[C@H](N)C(=O)OCC(C)(C)C,11.5
CC(=O)OCNC(=O)[C@H](N)C(C)(C)C,11.1
CC(=O)N1CC[C@H]([C@H](O)N(C)C)OC1,44.3
COC(=O)CNC(=O)[C@H](N)C(C)(C)C,17.2